# Electron affinities of radicals, calculated (isolated molecules, 298.15 K, machine-learned potential, ±0.5 kcal/mol)

radical: anion, electron affinity (kcal/mol)
Cc1c[nH]c([NH])n1: Cc1c[nH]c([NH-])n1, 32.9
CC1=NC(N(C)C)=C[N]1: Cc1nc(N(C)C)c[n-]1, 41.0
CC1=C[N]C(N)=N1: Cc1c[n-]c(N)n1, 41.3
CC1=C[N]C(C2CC2)=N1: Cc1c[n-]c(C2CC2)n1, 51.7
CC1=NC(C(C)(C)C)=C[N]1: Cc1nc(C(C)(C)C)c[n-]1, 55.2
CC1=NC(Cc2ccccc2)=C[N]1: Cc1nc(Cc2ccccc2)c[n-]1, 57.0
Cc1c[nH]c(C[O])n1: Cc1c[nH]c(C[O-])n1, 57.1
[CH2]S(=O)(=O)c1nc(C)c[nH]1: [CH2-]S(=O)(=O)c1nc(C)c[nH]1, 58.3
CC1=C[N]C(CO)=N1: Cc1c[n-]c(CO)n1, 61.1
CC1=NC(C=O)=C[N]1: Cc1nc(C=O)c[n-]1, 73.3
CC1=C[N]C(S(C)(=O)=O)=N1: Cc1c[n-]c(S(C)(=O)=O)n1, 77.3